# Bond strengths (computed, isolated molecules, 298.15 K, ±2 kJ/mol)

## CC(=O)CC=C=CCl

bond	radicals formed	bond dissociation enthalpy (kJ/mol)
C-H	[CH2]C(=O)CC=C=CCl + [H] (hydrogen atom)	403
C-H	CC(=O)CC=C=[C]Cl + [H] (hydrogen atom)	394
C-H	CC(=O)C[C]=C=CCl + [H] (hydrogen atom)	363
C-C	[CH3] (methyl radical) + O=[C]CC=C=CCl	355
C-H	CC(=O)[CH]C=C=CCl + [H] (hydrogen atom)	341
C-C	[CH2]C(C)=O + [CH]=C=CCl	302
C-Cl	[CH]=C=CCC(C)=O + [Cl] (chlorine atom)	297
C-C	C[C]=O (acetyl radical) + [CH2]C=C=CCl	291

## C=CCCC(O)c1ccc(N)cc1

bond	radicals formed	bond dissociation enthalpy (kJ/mol)
C-H	C=CCCC(O)c1c[c]c(N)cc1 + [H] (hydrogen atom)	473
C-H	C=CCCC(O)c1[c]cc(N)cc1 + [H] (hydrogen atom)	472
C-H	[CH]=CCCC(O)c1ccc(N)cc1 + [H] (hydrogen atom)	465
C-H	C=[C]CCC(O)c1ccc(N)cc1 + [H] (hydrogen atom)	451
O-H	C=CCCC([O])c1ccc(N)cc1 + [H] (hydrogen atom)	444
C-N	C=CCCC(O)c1cc[c]cc1 + [NH2] (amino radical)	436
C-C	[CH]=C (vinyl radical) + [CH2]CC(O)c1ccc(N)cc1	422
C-H	C=CC[CH]C(O)c1ccc(N)cc1 + [H] (hydrogen atom)	420
C-C	C=CCC[CH]O + Nc1cc[c]cc1	420
N-H	C=CCCC(O)c1ccc([NH])cc1 + [H] (hydrogen atom)	379
C-H	C=C[CH]CC(O)c1ccc(N)cc1 + [H] (hydrogen atom)	357
C-H	C=CCC[C](O)c1ccc(N)cc1 + [H] (hydrogen atom)	356
C-O	C=CCC[CH]c1ccc(N)cc1 + [OH] (hydroxyl radical)	353
C-C	[CH2]C=C (allyl radical) + [CH2]C(O)c1ccc(N)cc1	322
C-C	[CH2]CC=C + Nc1ccc([CH]O)cc1	320

## N#Cc1ccc2cccc(CO)c2c1

bond	radicals formed	bond dissociation enthalpy (kJ/mol)
C-C	[C]#N + OCc1cccc2cc[c]cc12	560
C-H	N#Cc1[c]cc2cccc(CO)c2c1 + [H] (hydrogen atom)	480
C-H	N#Cc1[c]c2c(CO)cccc2cc1 + [H] (hydrogen atom)	477
C-H	N#Cc1c[c]c2cccc(CO)c2c1 + [H] (hydrogen atom)	475
C-H	N#Cc1ccc2[c]ccc(CO)c2c1 + [H] (hydrogen atom)	475
C-H	N#Cc1ccc2c[c]cc(CO)c2c1 + [H] (hydrogen atom)	473
C-H	N#Cc1ccc2cc[c]c(CO)c2c1 + [H] (hydrogen atom)	473
O-H	N#Cc1ccc2cccc(C[O])c2c1 + [H] (hydrogen atom)	442
C-C	N#Cc1ccc2ccc[c]c2c1 + [CH2]O	418
C-H	N#Cc1ccc2cccc([CH]O)c2c1 + [H] (hydrogen atom)	344
C-O	[CH2]c1cccc2ccc(C#N)cc12 + [OH] (hydroxyl radical)	336